# Vibrations, computed (isolated molecules, harmonic)

## O=Cc1ncc([N+](=O)[O-])cn1, C5H3N3O3

Frequencies (harmonic, cm-1): 45, 60, 124, 167, 269, 285, 352, 410, 449, 508, 547, 636, 732, 743, 772, 838, 884, 977, 1001, 1024, 1046, 1168, 1219, 1259, 1302, 1384, 1392, 1426, 1455, 1582, 1615, 1642, 1784, 2993, 3214, 3218
Zero-point energy: 2.388 eV
Entropy at 298.15 K (vibrations below 60 cm^-1 counted as 60): 395.9 J/(mol K)
Rotational constants (GHz): 3.844, 0.616, 0.531

## O=[N+]([O-])c1ncc(CO)cn1, C5H5N3O3

Frequencies (harmonic, cm-1): 25, 34, 84, 166, 231, 260, 288, 344, 410, 412, 481, 564, 640, 656, 738, 820, 824, 886, 942, 1004, 1056, 1058, 1100, 1208, 1210, 1241, 1269, 1272, 1322, 1408, 1417, 1449, 1473, 1520, 1613, 1625, 1634, 3010, 3046, 3170, 3224, 3864
Zero-point energy: 3.038 eV
Entropy at 298.15 K (vibrations below 60 cm^-1 counted as 60): 409.2 J/(mol K)
Rotational constants (GHz): 3.597, 0.596, 0.532

## OCc1cnc(O)nc1, C5H6N2O2

Frequencies (harmonic, cm-1): 43, 104, 204, 269, 339, 412, 420, 468, 520, 559, 613, 668, 792, 827, 894, 956, 989, 1004, 1051, 1074, 1174, 1213, 1243, 1270, 1363, 1366, 1380, 1420, 1451, 1502, 1517, 1628, 1654, 3027, 3104, 3160, 3176, 3800, 3834
Zero-point energy: 3.130 eV
Entropy at 298.15 K (vibrations below 60 cm^-1 counted as 60): 366.7 J/(mol K)
Rotational constants (GHz): 4.860, 1.002, 0.874

## OCc1cncnc1, C5H6N2O

Frequencies (harmonic, cm-1): 38, 150, 261, 299, 369, 406, 476, 637, 644, 744, 832, 922, 981, 999, 1020, 1055, 1077, 1130, 1192, 1200, 1233, 1267, 1361, 1388, 1421, 1448, 1472, 1516, 1609, 1636, 3027, 3102, 3158, 3174, 3195, 3836
Zero-point energy: 2.993 eV
Entropy at 298.15 K (vibrations below 60 cm^-1 counted as 60): 347.2 J/(mol K)
Rotational constants (GHz): 5.052, 1.526, 1.240